## Isomers of C13H12N4O5S (computed, isolated molecules, 298.15 K, ±0.04 eV)

| isomer | relative enthalpy (eV) |
| --- | --- |
| NC(=O)[C@@]12OCO[C@@H]1CC[C@@H]2OC(=O)c1ncc2nscc2n1 | 0.000 |
| O=C(N[C@@]12SCC[C@@H]1CO[C@@H]2C(=O)O)c1cnc2nnoc2c1 | 0.927 |